**Computed conformers (isolated molecules, atoms numbered as in the SMILES, hydrogens last, machine-learned potential, ±0.4 kJ/mol)**

CP(C)[C@@H]1CCCN1

conformer: shape, energy above the lowest (kJ/mol)
1: C1-P2-C4-C5 -70°, 0.00
2: C1-P2-C4-C5 167°, 0.94
3: C1-P2-C4-C5 -66°, 2.81
4: C1-P2-C4-C5 47°, 3.80
5: C1-P2-C4-C5 179°, 4.05

CP(C)[C@@H]1CCCN[C@@H]1NC(=O)c1cccc2nc[nH]c12

1: C1-P2-C4-C5 -176°; N8-C9-N10-C11 67°; C9-N10-C11-O12 -5°; N10-C11-C13-C14 3°; P2 on C4 equatorial; N10 on C9 axial; hydrogen bond N20-H···O12 2.15 Å, 0.00
2: C1-P2-C4-C5 -66°; N8-C9-N10-C11 66°; C9-N10-C11-O12 2°; N10-C11-C13-C14 1°; P2 on C4 equatorial; N10 on C9 axial; hydrogen bond N20-H···O12 2.15 Å, 10.90
3: C1-P2-C4-C5 33°; N8-C9-N10-C11 76°; C9-N10-C11-O12 4°; N10-C11-C13-C14 0°; P2 on C4 axial; N10 on C9 equatorial; hydrogen bond N20-H···O12 2.15 Å, 11.34
4: C1-P2-C4-C5 -39°; N8-C9-N10-C11 162°; C9-N10-C11-O12 -7°; N10-C11-C13-C14 8°; P2 on C4 axial; N10 on C9 equatorial; hydrogen bond N20-H···O12 2.16 Å, 17.00